**Bond lengths and angles (calculated, isolated molecules, atoms numbered as in the SMILES, hydrogens last)**

C#CCCC(=S)OCc1ccc(C#N)cc1

bond,length (Å)
C1#C2,1.205
C2-C3,1.462
C3-C4,1.533
C4-C5,1.506
C5=S6,1.627
C5-O7,1.332
O7-C8,1.434
C8-C9,1.497
C9:C10,1.397
C10:C11,1.385
C11:C12,1.398
C12-C13,1.435
C13#N14,1.158
C12:C15,1.394
C15:C16,1.389
C16:C9,1.391

angle,value (degrees)
C1-C2-C3,178.1
C2-C3-C4,112.2
C3-C4-C5,113.2
C4-C5-S6,124.5
C4-C5-O7,109.9
S6-C5-O7,125.5
C5-O7-C8,118.4
O7-C8-C9,107.1
C8-C9-C10,119.8
C8-C9-C16,120.6
C10-C9-C16,119.6
C9-C10-C11,120.3
C10-C11-C12,119.7
C11-C12-C13,119.9

C#CCCOC(=S)CC(C)=O

bond,length (Å)
C1#C2,1.205
C2-C3,1.460
C3-C4,1.522
C4-O5,1.435
O5-C6,1.329
C6=S7,1.628
C6-C8,1.498
C8-C9,1.526
C9-C10,1.505
C9=O11,1.208

angle,value (degrees)
C1-C2-C3,177.6
C2-C3-C4,110.1
C3-C4-O5,109.8
C4-O5-C6,119.1
O5-C6-S7,126.9
O5-C6-C8,109.2
S7-C6-C8,123.8
C6-C8-C9,111.3
C8-C9-C10,115.3
C8-C9-O11,122.0
C10-C9-O11,122.7

C#CCCOC(=S)CCC=C

bond,length (Å)
C1#C2,1.205
C2-C3,1.461
C3-C4,1.516
C4-O5,1.429
O5-C6,1.333
C6=S7,1.629
C6-C8,1.502
C8-C9,1.536
C9-C10,1.497
C10=C11,1.332

angle,value (degrees)
C1-C2-C3,179.3
C2-C3-C4,112.9
C3-C4-O5,106.9
C4-O5-C6,118.3
O5-C6-S7,125.2
O5-C6-C8,109.7
S7-C6-C8,125.1
C6-C8-C9,111.6
C8-C9-C10,112.0
C9-C10-C11,123.8